# Enthalpies of homolysis of CC(=O)OCCCS (computed, gas phase, 298.15 K, machine-learned potential, ±1.9 kJ/mol)

bond: radicals formed, enthalpy of homolysis (kJ/mol)
C-S: [CH2]CCOC(C)=O + [SH], 313.9
C-C: [CH2]COC(C)=O + [CH2]S, 353.4
S-H: CC(=O)OCCC[S] + [H], 363.4
C-C: [CH2]OC(C)=O + [CH2]CS, 371.2
C-O: CC([O])=O + [CH2]CCS, 373.2
C-C: [CH3] + O=[C]OCCCS, 393.4
C-H: CC(=O)OCC[CH]S + [H], 394.8
C-H: CC(=O)O[CH]CCS + [H], 410.4
C-H: [CH2]C(=O)OCCCS + [H], 413.1
C-H: CC(=O)OC[CH]CS + [H], 414.2
C-O: C[C]=O + [O]CCCS, 416.6